# Effects of one substituent, calculated (gas phase, 298.15 K, ±2 kJ/mol)

## Bond dissociation enthalpy

| substituent | molecule | product | bond dissociation enthalpy (kJ/mol) |
| --- | --- | --- | --- |
| vinyl | C=Cc1ccc2nc(CC)[nH]c2c1 | C=Cc1ccc2c(c1)[N]C(CC)=N2 + [H] | 398.4 |
| acetoxy | CCc1nc2ccc(OC(C)=O)cc2[nH]1 | CCC1=Nc2ccc(OC(C)=O)cc2[N]1 + [H] | 406.9 |
| aminomethyl | CCc1nc2ccc(CN)cc2[nH]1 | CCC1=Nc2ccc(CN)cc2[N]1 + [H] | 408.5 |
| ethynyl | C#Cc1ccc2nc(CC)[nH]c2c1 | C#Cc1ccc2c(c1)[N]C(CC)=N2 + [H] | 415.1 |
| carboxy | CCc1nc2ccc(C(=O)O)cc2[nH]1 | CCC1=Nc2ccc(C(=O)O)cc2[N]1 + [H] | 417.9 |
| formyl | CCc1nc2ccc(C=O)cc2[nH]1 | CCC1=Nc2ccc(C=O)cc2[N]1 + [H] | 418.1 |
| trifluoromethyl | CCc1nc2ccc(C(F)(F)F)cc2[nH]1 | CCC1=Nc2ccc(C(F)(F)F)cc2[N]1 + [H] | 418.8 |
| cyano | CCc1nc2ccc(C#N)cc2[nH]1 | CCC1=Nc2ccc(C#N)cc2[N]1 + [H] | 422.8 |

| substituent | molecule | product | bond dissociation enthalpy (kJ/mol) |
| --- | --- | --- | --- |
| isopropyl | C=CCOC(C=C)C(C)C | [CH]=C + [CH2]OC(C=C)C(C)C | 405.3 |
| 2-oxopropyl | C=CCOC(C=C)CC(C)=O | [CH]=C + [CH2]OC(C=C)CC(C)=O | 406.5 |
| acetyl | C=CCOC(C=C)C(C)=O | [CH]=C + [CH2]OC(C=C)C(C)=O | 407.5 |
| dimethylphosphino | C=CCOC(C=C)P(C)C | [CH]=C + [CH2]OC(C=C)P(C)C | 408.1 |
| 4-aminophenyl | C=CCOC(C=C)c1ccc(N)cc1 | [CH]=C + [CH2]OC(C=C)c1ccc(N)cc1 | 408.7 |
| 2-furyl | C=CCOC(C=C)c1ccco1 | [CH]=C + [CH2]OC(C=C)c1ccco1 | 408.8 |
| 2-thienyl | C=CCOC(C=C)c1cccs1 | [CH]=C + [CH2]OC(C=C)c1cccs1 | 411.3 |
| fluoro | C=CCOC(F)C=C | [CH]=C + [CH2]OC(F)C=C | 413.1 |

## Proton affinity

| substituent | molecule | product | proton affinity (kJ/mol) |
| --- | --- | --- | --- |
| cyano | CSCC(N)CC#N | CSCC([NH3+])CC#N | 899.2 |
| bromo | CSCC(N)CBr | CSCC([NH3+])CBr | 922.3 |
| methyl | CCC(N)CSC | CCC([NH3+])CSC | 942.6 |
| isopropyl | CSCC(N)CC(C)C | CSCC([NH3+])CC(C)C | 945.3 |
| hydroxy | CSCC(N)CO | CSCC([NH3+])CO | 945.7 |
| cyclopropyl | CSCC(N)CC1CC1 | CSCC([NH3+])CC1CC1 | 948.4 |
| phenyl | CSCC(N)Cc1ccccc1 | CSCC([NH3+])Cc1ccccc1 | 955.5 |
| aminomethyl | CSCC(N)CCN | CSCC([NH3+])CCN | 992.3 |